## Reaction energies (computed, gas phase, 298.15 K, from a machine-learned potential, ±3 kJ/mol)

{"reaction": "Cc1nccc(-c2ccccc2)n1 + ClCl ⇌ Cc1nccc(-c2cccc(Cl)c2)n1 + Cl", "type": "chlorination of the aromatic ring", "heat_of_reaction_kj_per_mol": -122.3, "gibbs_energy_of_reaction_kj_per_mol": -119.7}
{"reaction": "Cc1nccc(-c2ccccc2)n1 + ClCl ⇌ Cc1nccc(-c2ccc(Cl)cc2)n1 + Cl", "type": "chlorination of the aromatic ring", "heat_of_reaction_kj_per_mol": -123.0, "gibbs_energy_of_reaction_kj_per_mol": -121.0}
{"reaction": "Cc1nccc(C#N)n1 + O[N+](=O)[O-] ⇌ Cc1ncc([N+](=O)[O-])c(C#N)n1 + O", "type": "nitration of the aromatic ring with nitric acid", "heat_of_reaction_kj_per_mol": -85.0, "gibbs_energy_of_reaction_kj_per_mol": -79.5}